## Enthalpies of homolysis (computed, gas phase, 298.15 K, ±2 kJ/mol)

### O=C(O)c1ncccc1Br

bond	radicals formed	enthalpy of homolysis (kJ/mol)
C-H	O=C(O)c1nc[c]cc1Br + [H]	478
C-H	O=C(O)c1ncc[c]c1Br + [H]	477
O-H	[O]C(=O)c1ncccc1Br + [H]	464
C-O	O=[C]c1ncccc1Br + [OH]	460
C-H	O=C(O)c1n[c]ccc1Br + [H]	458
C-C	O=[C]O + Brc1[c]nccc1	412
C-Br	O=C(O)c1[c]cccn1 + [Br]	330

### O=C(O)c1ncccc1Cc1ccccc1

bond	radicals formed	enthalpy of homolysis (kJ/mol)
C-H	O=C(O)c1nc[c]cc1Cc1ccccc1 + [H]	476
C-H	O=C(O)c1ncccc1Cc1cc[c]cc1 + [H]	473
C-H	O=C(O)c1ncc[c]c1Cc1ccccc1 + [H]	473
C-O	O=[C]c1ncccc1Cc1ccccc1 + [OH]	472
O-H	[O]C(=O)c1ncccc1Cc1ccccc1 + [H]	472
C-H	O=C(O)c1ncccc1Cc1c[c]ccc1 + [H]	471
C-H	O=C(O)c1ncccc1Cc1[c]cccc1 + [H]	470
C-H	O=C(O)c1n[c]ccc1Cc1ccccc1 + [H]	457
C-C	O=[C]O + [c]1ncccc1Cc1ccccc1	425
C-C	O=C(O)c1[c]cccn1 + [CH2]c1ccccc1	391
C-C	[CH2]c1cccnc1C(=O)O + [c]1ccccc1	383
C-H	O=C(O)c1ncccc1[CH]c1ccccc1 + [H]	353

### O=Cc1cccnc1C(=O)O

bond	radicals formed	enthalpy of homolysis (kJ/mol)
C-H	O=Cc1[c]ccnc1C(=O)O + [H]	482
C-H	O=Cc1c[c]cnc1C(=O)O + [H]	478
O-H	[O]C(=O)c1ncccc1C=O + [H]	473
C-O	O=[C]c1ncccc1C=O + [OH]	470
C-H	O=Cc1cc[c]nc1C(=O)O + [H]	457
C-C	O=Cc1[c]nccc1 + O=[C]O	415
C-C	[CH]=O + O=C(O)c1[c]cccn1	408
C-H	O=[C]c1cccnc1C(=O)O + [H]	381